**Calculated electron affinities of radicals (gas phase, 298.15 K, from a machine-learned potential, ±0.5 kcal/mol)**

radical	anion	electron affinity (kcal/mol)
CS[CH]C(=O)NCSC	CS[CH-]C(=O)NCSC	46.2
CSCNC(=O)[CH]c1ccccc1	CSCNC(=O)[CH-]c1ccccc1	50.3
CSC[N]C(=O)Cc1ccccc1	CSC[N-]C(=O)Cc1ccccc1	68.5
CSC[N]C(=O)CSC	CSC[N-]C(=O)CSC	71.2
CSCNC(=O)[CH]P(=O)(O)O	CSCNC(=O)[CH-]P(=O)(O)O	73.2
CSC[N]C(=O)C[N+](=O)[O-]	CSC[N-]C(=O)C[N+](=O)[O-]	82.1
CSCNC(=O)CP([O])(=O)O	CSCNC(=O)CP(=O)([O-])O	108.6